## Calculated bonds broken and formed (gas phase, 298.15 K, bond dissociation enthalpies in kcal/mol, from a machine-learned potential, ±0.6 kcal/mol)

COCCCN=O + Cl (hydrogen chloride) → O=NCCCl + COC (dimethyl ether)
Broken: C-C in COCCCN=O 85.6, Cl-H in Cl (hydrogen chloride) 103.0
Formed: C-Cl in O=NCCCl 81.9, C-H in COC (dimethyl ether) 96.1
ΔH = 188.6 - 178.0 = 10.6 kcal/mol

COc1ccc(C(CC(N)=O)N=O)cc1 + ClCl (chlorine) → Cl (hydrogen chloride) + COc1ccc(C(CC(N)=O)N=O)cc1Cl
Broken: H-C in COc1ccc(C(CC(N)=O)N=O)cc1 112.7, Cl-Cl in ClCl (chlorine) 57.8
Formed: H-Cl in Cl (hydrogen chloride) 103.0, C-Cl in COc1ccc(C(CC(N)=O)N=O)cc1Cl 95.0
ΔH = 170.5 - 198.0 = -27.5 kcal/mol